Computed tautomeric equilibria (gas phase, 298.15 K, ±1.6 kJ/mol):

| tautomer A | tautomer B | ΔH (A to B) (kJ/mol) | ΔG (A to B) (kJ/mol) |
| --- | --- | --- | --- |
| CC(C(=O)O)C1CCC1 | CC(=C(O)O)C1CCC1 | 113 | 111 |
| CC(C(=O)O)C1CO1 | CC(=C(O)O)C1CO1 | 80 | 80 |